Bonds broken and formed (computed, isolated molecules, 298.15 K, bond dissociation enthalpies in kcal/mol, from a machine-learned potential, ±0.5 kcal/mol):

CC#CCC(=S)OCCC#N + chloromethane, CCl -> CCC#N + CC#CCC(=S)OCCl
Broken: C-C in CC#CCC(=S)OCCC#N 82.8, C-Cl in chloromethane, CCl 83.6
Formed: C-C in CCC#N 83.7, C-Cl in CC#CCC(=S)OCCl 81.6
ΔH = 166.4 - 165.3 = 1.1 kcal/mol

CC#CCOC(C)=S + hydrogen fluoride, F -> fluoromethane, CF + CC#CCOC=S
Broken: C-C in CC#CCOC(C)=S 90.3, F-H in hydrogen fluoride, F 136.3
Formed: C-F in fluoromethane, CF 110.3, C-H in CC#CCOC=S 95.9
ΔH = 226.6 - 206.2 = 20.4 kcal/mol